Distorted molecules: computed positions (Å), displacements from the relaxed shape (Å), forces (kJ/mol/Å, ±0.9) and work on the way back, half of force times distance (kJ/mol); atoms in the order of the SMILES, hydrogens last

# COC(=O)C(C)(O)O

16
positions, displacements, forces, work
C 2.082 1.471 0.472 0.015 0.014 0.014 71.1 -37.2 -154.6 0.8
O 1.142 0.426 0.520 0.044 0.027 0.012 -187.6 -99.9 -81.2 6.0
C 0.118 0.508 -0.382 -0.008 0.013 0.003 141.1 -57.1 166.7 0.7
O -0.006 1.396 -1.154 -0.017 -0.001 0.029 -15.1 149.7 -126.3 1.8
C -0.845 -0.640 -0.349 -0.003 0.058 0.007 -105.5 -346.0 20.9 9.8
C -1.247 -1.134 1.046 -0.018 -0.013 0.008 98.9 164.8 31.9 1.8
O -2.015 -0.368 -1.115 -0.046 -0.031 -0.029 174.7 99.0 40.7 6.1
O -0.173 -1.815 -0.947 0.003 -0.026 0.014 -20.1 129.4 151.7 0.7
H 2.758 1.226 1.262 -0.018 -0.010 0.016 56.7 15.4 26.5 0.4
H 1.604 2.398 0.612 0.019 -0.017 -0.013 -49.0 111.9 37.3 1.7
H 2.575 1.518 -0.533 0.017 0.054 -0.022 -21.5 -20.6 90.5 1.7
H -1.990 -1.895 0.990 -0.011 0.009 0.037 -52.4 -38.1 -29.7 0.4
H -0.370 -1.526 1.579 -0.009 -0.022 0.012 -24.3 16.5 -28.6 0.2
H -1.624 -0.257 1.608 0.024 0.022 0.026 1.9 -55.7 -13.6 0.8
H -1.738 0.443 -1.591 -0.005 -0.014 -0.007 -57.2 -33.5 -3.0 -0.4
H -0.309 -1.704 -1.869 -0.024 -0.016 0.041 -11.6 1.1 -129.2 2.5

Sum of the work: 35.0 kJ/mol. Energy above the relaxed shape: 35.4 kJ/mol

# C[S@@](=O)[C@](O)(C#N)Cc1ccc(C#N)cc1

26
positions, displacements, forces, work
C 2.338 1.572 2.407 -0.097 -0.071 -0.080 486.9 199.2 108.7 35.0
S 3.035 0.085 1.558 0.071 -0.015 -0.185 -243.4 137.3 334.3 40.6
O 2.949 -0.711 2.815 -0.053 0.173 -0.043 120.0 -214.6 6.1 21.9
C 1.301 -0.284 0.907 -0.023 0.085 -0.033 277.0 -425.9 -53.1 20.4
O 0.486 -0.712 1.801 -0.006 0.047 -0.174 -179.6 -284.5 829.6 78.3
C 1.529 -1.561 0.136 -0.156 -0.061 0.079 387.5 -199.3 -642.2 49.5
N 2.029 -2.268 -0.744 0.035 0.087 -0.088 -269.6 291.2 453.2 12.0
C 0.793 0.837 0.257 0.100 0.076 0.125 412.6 -992.9 -1433.4 106.7
C -0.533 0.364 -0.641 -0.034 0.064 0.025 538.4 -121.0 -437.1 18.5
C -1.706 -0.082 -0.204 0.038 -0.243 -0.150 380.3 575.8 1331.6 162.6
C -2.798 -0.285 -0.727 0.043 -0.007 0.052 -839.0 -234.7 -481.9 29.7
C -2.506 -0.483 -2.068 0.189 0.105 0.065 -1294.6 -284.1 62.4 135.2
C -3.748 -0.998 -2.824 0.081 0.037 0.065 -746.0 -221.6 -654.7 55.6
N -4.799 -1.357 -3.641 -0.054 0.033 -0.141 879.1 295.9 697.9 68.1
C -1.459 -0.468 -2.725 -0.007 -0.007 0.027 757.1 48.1 -357.9 7.6
C -0.358 -0.011 -2.051 0.004 0.008 -0.036 433.8 159.8 100.0 0.3
H 1.479 1.611 3.016 -0.020 0.129 -0.001 -117.3 -131.3 36.0 7.3
H 2.279 2.320 1.692 -0.067 -0.096 -0.034 -26.5 172.0 -132.2 5.1
H 3.232 2.004 3.157 0.007 0.101 -0.030 -200.6 -144.1 -191.9 5.1
H 0.974 -1.422 2.690 -0.093 -0.209 0.068 -99.9 320.1 -386.6 41.9
H 1.612 1.099 -0.549 0.162 -0.079 -0.014 -175.5 30.8 140.0 16.4
H 0.401 1.465 0.676 0.012 -0.066 -0.163 -594.1 1194.4 871.3 114.0
H -1.967 0.416 0.996 -0.115 0.024 -0.001 125.6 -182.6 -248.0 9.3
H -3.909 -0.385 -0.335 -0.103 -0.002 -0.029 279.3 22.6 -60.2 13.5
H -1.350 -0.801 -3.722 -0.005 -0.094 0.076 -21.9 -14.8 -80.6 2.3
H 0.705 0.048 -2.667 0.102 -0.025 -0.172 -269.8 4.4 188.6 30.0

Sum of the work: 1087.1 kJ/mol. Energy above the relaxed shape: 1140.2 kJ/mol

# COC/C=C\C=C\c1ccc(OC)cc1

31
positions, displacements, forces, work
C 0.607 0.386 4.841 0.000 0.000 0.000 0.6 2.1 3.9 0.0
O -0.591 -0.244 5.243 0.000 0.000 0.000 -2.1 1.9 -1.2 0.0
C -1.416 -0.572 4.136 0.000 0.000 0.000 1.3 -5.0 0.2 0.0
C -2.007 0.645 3.495 0.000 0.000 0.000 12.4 -16.9 -3.5 0.0
C -1.842 1.042 2.222 0.000 0.000 0.000 -105.2 135.6 47.0 0.0
C -1.113 0.466 1.173 -0.052 0.090 -0.026 256.4 -505.1 239.5 32.5
C -0.965 0.858 -0.054 0.000 0.000 0.000 -35.6 167.3 -231.0 0.0
C -0.212 0.277 -1.163 0.000 0.000 0.000 5.4 -14.3 12.1 0.0
C -0.221 0.917 -2.400 0.000 0.000 0.000 -3.5 5.4 2.3 0.0
C 0.472 0.413 -3.499 0.000 0.000 0.000 -0.9 1.1 -1.8 0.0
C 1.197 -0.764 -3.364 0.000 0.000 0.000 3.1 -3.2 1.8 0.0
O 1.911 -1.352 -4.358 0.000 0.000 0.000 -1.0 1.9 -0.7 0.0
C 1.903 -0.706 -5.617 0.000 0.000 0.000 -0.2 -0.9 1.0 0.0
C 1.222 -1.424 -2.130 0.000 0.000 0.000 -2.4 1.6 1.9 0.0
C 0.529 -0.911 -1.052 0.000 0.000 0.000 0.7 -0.6 -0.8 0.0
H 1.192 -0.269 4.187 0.000 0.000 0.000 0.9 -1.8 -1.7 0.0
H 0.414 1.323 4.314 0.000 0.000 0.000 0.5 -0.4 0.2 0.0
H 1.176 0.590 5.744 0.000 0.000 0.000 -0.9 -0.3 -2.2 0.0
H -2.209 -1.198 4.546 0.000 0.000 0.000 0.5 1.4 -0.7 0.0
H -0.850 -1.172 3.417 0.000 0.000 0.000 -0.5 1.1 -0.3 0.0
H -2.611 1.258 4.152 0.000 0.000 0.000 0.4 1.9 -3.3 0.0
H -2.338 1.954 1.908 0.000 0.000 0.000 -19.9 18.6 23.5 0.0
H -0.541 -0.536 1.463 0.000 0.000 0.000 -112.4 196.3 -54.4 0.0
H -1.500 1.773 -0.286 0.000 0.000 0.000 1.6 14.5 -34.2 0.0
H -0.785 1.835 -2.513 0.000 0.000 0.000 1.1 -2.3 0.6 0.0
H 0.436 0.944 -4.438 0.000 0.000 0.000 -0.3 -0.3 1.7 0.0
H 2.330 0.296 -5.548 0.000 0.000 0.000 -0.5 0.2 0.0 0.0
H 0.890 -0.643 -6.020 0.000 0.000 0.000 0.4 0.5 -0.4 0.0
H 2.515 -1.316 -6.270 0.000 0.000 0.000 0.4 -0.6 -0.5 0.0
H 1.791 -2.338 -2.045 0.000 0.000 0.000 0.4 -0.3 -0.2 0.0
H 0.564 -1.442 -0.112 0.000 0.000 0.000 -0.9 0.8 1.2 0.0

Sum of the work: 32.5 kJ/mol. Energy above the relaxed shape: 34.3 kJ/mol